**Vibrations of O=C(C[C@@H]1CCCNC1)[C@@H]1CCC[C@@H]2NCNC[C@@H]2C1, C16H29N3O (computed, isolated molecules, harmonic)**

Harmonic vibrations (cm^-1): 13, 27, 39, 63, 85, 93, 130, 142, 164, 185, 213, 225, 246, 259, 278, 297, 326, 340, 350, 377, 389, 414, 471, 481, 501, 512, 525, 572, 593, 623, 678, 698, 742, 761, 780, 795, 808, 831, 852, 857, 865, 878, 901, 919, 948, 959, 962, 967, 985, 986, 998, 1002, 1042, 1053, 1055, 1079, 1084, 1087, 1100, 1114, 1118, 1143, 1146, 1152, 1166, 1172, 1176, 1192, 1205, 1223, 1234, 1245, 1249, 1256, 1270, 1288, 1305, 1313, 1333, 1334, 1343, 1346, 1349, 1353, 1360, 1366, 1367, 1374, 1378, 1382, 1386, 1392, 1395, 1405, 1407, 1416, 1423, 1450, 1479, 1485, 1492, 1492, 1495, 1498, 1499, 1500, 1500, 1502, 1509, 1513, 1514, 1765, 2995, 2998, 3001, 3008, 3009, 3014, 3015, 3023, 3026, 3031, 3032, 3034, 3040, 3041, 3046, 3050, 3058, 3070, 3076, 3080, 3082, 3084, 3085, 3088, 3092, 3097, 3516, 3518, 3527
Zero-point energy: 281.8 kcal/mol
Entropy at 298.15 K (vibrations below 60 cm^-1 counted as 60): 586.3 J/(mol K)
Rotational constants (GHz): 0.620, 0.152, 0.131